Enthalpies of isomers (computed, gas phase, 298.15 K)

C5H10N2O3 (±0.8 kJ/mol)

isomer,relative enthalpy (kJ/mol)
NCC/C(CC(=O)O)=N/O,0.0
NCC/C(CC(=O)O)=N\O,4.7

C11H12N2O2 (±1 kJ/mol)

isomer,relative enthalpy (kJ/mol)
NC[C@H]1C(=O)NC(=O)[C@@H]1c1ccccc1,0.0
NC[C@H]1C(=O)NC(=O)[C@H]1c1ccccc1,9.5

C15H22OS (±1.1 kJ/mol)

isomer,relative enthalpy (kJ/mol)
CO[C@H]1C[C@H](C)c2cc(C)ccc2C[C@H]1SC,0.0
CO[C@H]1C[C@H](C)c2cc(C)ccc2C[C@@H]1SC,1.0
CO[C@H]1C[C@@H](C)c2cc(C)ccc2C[C@H]1SC,2.5
CO[C@H]1C[C@@H](C)c2cc(C)ccc2C[C@@H]1SC,2.9

C15H20O (±1.1 kJ/mol)

isomer,relative enthalpy (kJ/mol)
C=C[C@H](Cc1ccccc1)O/C=C\C(C)C,0.0
C=C[C@H](Cc1ccccc1)O/C=C/C(C)C,2.7

C5H10F2N2O (±0.8 kJ/mol)

isomer,relative enthalpy (kJ/mol)
ON[C@H]1NCC[C@@H]1C(F)F,0.0
ON[C@H]1NCC[C@H]1C(F)F,4.2

C7H13NO2 (±1.9 kJ/mol)

isomer,relative enthalpy (kJ/mol)
C[C@H]1CCC[C@@H](C(N)=O)O1,0.0
C=CCCC(=O)N(C)CO,112.8